# Computed conformers (isolated molecules, atoms numbered as in the SMILES, hydrogens last, ±0.1 kcal/mol)

## C[C@H]([C@H]1CN[C@@H]2OCCC[C@H]12)n1nc(NN)c(C(=O)O)n1

| conformer | shape | ΔE (kcal/mol) |
| --- | --- | --- |
| 1 | C1-C2-C3-C4 63°; C1-C2-N12-N13 65°; N13-C14-N15-N16 -20°; C14-N15-N16-H39 81°; C14-C17-C18-O19 -1°; N5 on C6 axial; C3 on C11 equatorial; hydrogen bond N15-H···O19 2.29 Å | 0.00 |
| 2 | C1-C2-C3-C4 -51°; C1-C2-N12-N13 -157°; N13-C14-N15-N16 -20°; C14-N15-N16-H39 -34°; C14-C17-C18-O19 -3°; hydrogen bond N15-H···O19 2.30 Å | 1.27 |
| 3 | C1-C2-C3-C4 73°; C1-C2-N12-N13 68°; N13-C14-N15-N16 -139°; C14-N15-N16-H39 -75°; C14-C17-C18-O19 0°; hydrogen bond N16-H···O19 2.15 Å; hydrogen bond O20-H···N21 2.11 Å | 1.81 |
| 4 | C1-C2-C3-C4 64°; C1-C2-N12-N13 -103°; N13-C14-N15-N16 20°; C14-N15-N16-H39 -81°; C14-C17-C18-O19 -176°; N5 on C6 axial; C3 on C11 equatorial | 2.08 |
| 5 | C1-C2-C3-C4 65°; C1-C2-N12-N13 -120°; N13-C14-N15-N16 -20°; C14-N15-N16-H39 82°; C14-C17-C18-O19 178°; N5 on C6 axial; C3 on C11 equatorial | 2.10 |

## C[C@H]([C@H]1CN[C@@H]2OCCC[C@@H]12)n1nc(NN)c(C(=O)O)n1

| conformer | shape | ΔE (kcal/mol) |
| --- | --- | --- |
| 1 | C1-C2-C3-C4 62°; C1-C2-N12-N13 72°; N13-C14-N15-N16 20°; C14-N15-N16-H39 34°; C14-C17-C18-O19 1°; N5 on C6 equatorial; C3 on C11 equatorial; hydrogen bond N15-H···O19 2.29 Å | 0.00 |
| 2 | C1-C2-C3-C4 61°; C1-C2-N12-N13 -102°; N13-C14-N15-N16 20°; C14-N15-N16-H39 -81°; C14-C17-C18-O19 2°; N5 on C6 equatorial; C3 on C11 equatorial; hydrogen bond O20-H···N21 2.23 Å | 0.25 |
| 3 | C1-C2-C3-C4 -54°; C1-C2-N12-N13 -158°; N13-C14-N15-N16 -20°; C14-N15-N16-H39 -35°; C14-C17-C18-O19 -2°; N5 on C6 equatorial; C3 on C11 equatorial; hydrogen bond N15-H···O19 2.30 Å | 1.33 |
| 4 | C1-C2-C3-C4 62°; C1-C2-N12-N13 72°; N13-C14-N15-N16 -134°; C14-N15-N16-H39 38°; C14-C17-C18-O19 1°; N5 on C6 equatorial; C3 on C11 equatorial; hydrogen bond N16-H···O19 2.14 Å | 2.28 |

## COc1ccc(/C=C/C(=O)CCl)cc1

| conformer | shape | ΔE (kcal/mol) |
| --- | --- | --- |
| 1 | C1-O2-C3-C4 0°; C5-C6-C7-C8 178°; C7-C8-C9-O10 0°; C8-C9-C11-Cl12 50° | 0.00 |
| 2 | C1-O2-C3-C4 -1°; C5-C6-C7-C8 175°; C7-C8-C9-O10 0°; C8-C9-C11-Cl12 41° | 0.04 |
| 3 | C1-O2-C3-C4 -179°; C5-C6-C7-C8 -179°; C7-C8-C9-O10 -1°; C8-C9-C11-Cl12 -46° | 0.24 |
| 4 | C1-O2-C3-C4 179°; C5-C6-C7-C8 -3°; C7-C8-C9-O10 -177°; C8-C9-C11-Cl12 70° | 0.52 |
| 5 | C1-O2-C3-C4 0°; C5-C6-C7-C8 2°; C7-C8-C9-O10 -180°; C8-C9-C11-Cl12 -179° | 1.74 |

## CN[C@]12CCC[C@H]1CCCN2C

| conformer | shape | ΔE (kcal/mol) |
| --- | --- | --- |
| 1 | C1-N2-C3-C4 47°; N2 on C3 axial; C4 on C3 equatorial; C6 on C7 axial; C12 on N11 equatorial | 0.00 |
| 2 | C1-N2-C3-C4 -39°; N2 on C3 axial; C4 on C3 equatorial; C6 on C7 axial; C12 on N11 equatorial | 0.66 |
| 3 | C1-N2-C3-C4 -175° | 1.33 |
| 4 | C1-N2-C3-C4 163°; N2 on C3 axial; C4 on C3 equatorial; C6 on C7 axial; C12 on N11 equatorial | 2.27 |
| 5 | C1-N2-C3-C4 -179° | 2.84 |

## CN[C@]12CCC[C@@H]1CCCN2C

| conformer | shape | ΔE (kcal/mol) |
| --- | --- | --- |
| 1 | C1-N2-C3-C4 -28°; N2 on C3 axial; C4 on C3 equatorial; C6 on C7 equatorial; C12 on N11 equatorial | 0.00 |
| 2 | C1-N2-C3-C4 -41°; N2 on C3 axial; C4 on C3 equatorial; C6 on C7 equatorial; C12 on N11 equatorial | 0.10 |
| 3 | C1-N2-C3-C4 53°; N2 on C3 axial; C4 on C3 equatorial; C6 on C7 equatorial; C12 on N11 equatorial | 3.07 |
| 4 | C1-N2-C3-C4 142°; N2 on C3 axial; C4 on C3 equatorial; C6 on C7 equatorial; C12 on N11 equatorial | 3.82 |
| 5 | C1-N2-C3-C4 161°; N2 on C3 axial; C4 on C3 equatorial; C6 on C7 equatorial; C12 on N11 equatorial | 4.13 |

## CCOc1c(Br)c([N+](=O)[O-])c(C(=O)OC)c(F)c1SC

| conformer | shape | ΔE (kcal/mol) |
| --- | --- | --- |
| 1 | C1-C2-O3-C4 -179°; C2-O3-C4-C5 -89°; C5-C7-N8-O9 -116°; C7-C11-C12-O13 -130°; C11-C12-O14-C15 -174° | 0.00 |
| 2 | C1-C2-O3-C4 -176°; C2-O3-C4-C5 -93°; C5-C7-N8-O9 -66°; C7-C11-C12-O13 -46°; C11-C12-O14-C15 180° | 0.23 |
| 3 | C1-C2-O3-C4 -180°; C2-O3-C4-C5 89°; C5-C7-N8-O9 -67°; C7-C11-C12-O13 133°; C11-C12-O14-C15 174° | 0.30 |
| 4 | C1-C2-O3-C4 178°; C2-O3-C4-C5 89°; C5-C7-N8-O9 -66°; C7-C11-C12-O13 -48°; C11-C12-O14-C15 180° | 0.33 |
| 5 | C1-C2-O3-C4 179°; C2-O3-C4-C5 -94°; C5-C7-N8-O9 -113°; C7-C11-C12-O13 45°; C11-C12-O14-C15 180° | 0.86 |